## Tautomers (calculated, isolated molecules, 298.15 K, ±2 kJ/mol)

{"tautomer_a": "N#CCNC(O)=CCl", "tautomer_b": "N#CCNC(=O)CCl", "delta_h_a_to_b_kj_per_mol": -93.3, "delta_g_a_to_b_kj_per_mol": -95.2, "b_at_equilibrium": ">99"}
{"tautomer_a": "N#CCN=C(O)CCl", "tautomer_b": "N#CCNC(=O)CCl", "delta_h_a_to_b_kj_per_mol": -56.5, "delta_g_a_to_b_kj_per_mol": -58.0, "b_at_equilibrium": ">99"}
{"tautomer_a": "N#CCN=C(O)CO", "tautomer_b": "N#CCNC(=O)CO", "delta_h_a_to_b_kj_per_mol": -54.3, "delta_g_a_to_b_kj_per_mol": -57.0, "b_at_equilibrium": ">99"}
{"tautomer_a": "N#CCNC(O)=CO", "tautomer_b": "N#CCNC(=O)CO", "delta_h_a_to_b_kj_per_mol": -104.6, "delta_g_a_to_b_kj_per_mol": -108.1, "b_at_equilibrium": ">99"}
{"tautomer_a": "N#CCNC(O)C=O", "tautomer_b": "N#CCNC(=O)CO", "delta_h_a_to_b_kj_per_mol": -72.7, "delta_g_a_to_b_kj_per_mol": -75.7, "b_at_equilibrium": ">99"}
{"tautomer_a": "N#Cc1ccc(C=C(O)NCB(O)O)cc1", "tautomer_b": "N#Cc1ccc(CC(=O)NCB(O)O)cc1", "delta_h_a_to_b_kj_per_mol": -103.3, "delta_g_a_to_b_kj_per_mol": -102.1, "b_at_equilibrium": ">99"}
{"tautomer_a": "N#Cc1ccc(CC(O)=NCB(O)O)cc1", "tautomer_b": "N#Cc1ccc(CC(=O)NCB(O)O)cc1", "delta_h_a_to_b_kj_per_mol": -62.2, "delta_g_a_to_b_kj_per_mol": -60.9, "b_at_equilibrium": ">99"}
{"tautomer_a": "NC(O)=CC(O)=NCC(=O)O", "tautomer_b": "NC(=O)CC(=O)NCC(=O)O", "delta_h_a_to_b_kj_per_mol": -93.5, "delta_g_a_to_b_kj_per_mol": -100.4, "b_at_equilibrium": ">99"}
{"tautomer_a": "NC(O)=CC(=O)NCC(=O)O", "tautomer_b": "NC(=O)CC(=O)NCC(=O)O", "delta_h_a_to_b_kj_per_mol": -32.9, "delta_g_a_to_b_kj_per_mol": -35.7, "b_at_equilibrium": ">99"}
{"tautomer_a": "N=C(O)CC(O)=NC=C(O)O", "tautomer_b": "NC(=O)CC(=O)NCC(=O)O", "delta_h_a_to_b_kj_per_mol": -189.5, "delta_g_a_to_b_kj_per_mol": -192.6, "b_at_equilibrium": ">99"}
{"tautomer_a": "N=C(O)CC(O)=NCC(=O)O", "tautomer_b": "NC(=O)CC(=O)NCC(=O)O", "delta_h_a_to_b_kj_per_mol": -115.6, "delta_g_a_to_b_kj_per_mol": -118.7, "b_at_equilibrium": ">99"}